Bond lengths and angles, calculated (isolated molecules, atoms numbered as in the SMILES, hydrogens last)

**NC(=O)/C=C/C=C/C=C/[SiH3]**

bond,length (Å)
N1-C2,1.362
C2=O3,1.218
C2-C4,1.484
C4=C5,1.342
C5-C6,1.443
C6=C7,1.348
C7-C8,1.447
C8=C9,1.347
C9-Si10,1.852

angle,value (degrees)
N1-C2-O3,122.1
N1-C2-C4,114.6
O3-C2-C4,123.3
C2-C4-C5,120.3
C4-C5-C6,124.0
C5-C6-C7,123.1
C6-C7-C8,123.4
C7-C8-C9,124.1
C8-C9-Si10,123.0

**COC(=O)[C@@H](C=O)CF**

bond,length (Å)
C1-O2,1.435
O2-C3,1.333
C3=O4,1.204
C3-C5,1.517
C5-C6,1.519
C6=O7,1.204
C5-C8,1.510
C8-F9,1.386

angle,value (degrees)
C1-O2-C3,114.5
O2-C3-O4,124.5
O2-C3-C5,112.4
O4-C3-C5,122.9
C3-C5-C6,107.3
C3-C5-C8,115.7
C6-C5-C8,111.6
C5-C6-O7,123.1
C5-C8-F9,108.7

**N[C@@](O)(/N=C/[C@H]1CCCC[C@H]2NCC[C@H]2C1)c1nc(Cl)no1**

bond,length (Å)
N1-C2,1.432
C2-O3,1.406
C2-N4,1.453
N4=C5,1.269
C5-C6,1.499
C6-C7,1.524
C7-C8,1.536
C8-C9,1.526
C9-C10,1.528
C10-C11,1.529
C11-N12,1.483
N12-C13,1.463
C13-C14,1.520
C14-C15,1.530
C15-C16,1.525
C2-C17,1.518
C17:N18,1.295
N18:C19,1.369
C19-Cl20,1.692
C19:N21,1.303
N21:O22,1.402
C16-C6,1.532
O22:C17,1.331
C15-C11,1.570

angle,value (degrees)
N1-C2-O3,109.1
N1-C2-N4,107.2
N1-C2-C17,113.2
O3-C2-N4,116.5
O3-C2-C17,104.4
N4-C2-C17,106.6
C2-N4-C5,117.7
N4-C5-C6,122.6
C5-C6-C7,112.9
C5-C6-C16,108.6
C7-C6-C16,114.3
C6-C7-C8,114.3
C7-C8-C9,114.6
C8-C9-C10,117.4

**N#CCCC=[N+]=[N-]**

bond,length (Å)
N1#C2,1.156
C2-C3,1.462
C3-C4,1.537
C4-C5,1.496
C5=N6,1.297
N6=N7,1.140

angle,value (degrees)
N1-C2-C3,177.7
C2-C3-C4,111.1
C3-C4-C5,113.5
C4-C5-N6,119.5
C5-N6-N7,178.6